Computed positions (Å) and forces (eV/Å, ±0.009), one bond to hydrogen stretched or pressed. Atoms in the order of the SMILES, hydrogens last

molecule	bond	relaxed length (Å)	length (Å)	force on H, away from its neighbour (eV/Å)	energy above the relaxed shape (eV)
CCCCc1ccc(OC)cc1	C12–H28	1.08	0.99	3.90	0.16

# CCCCc1ccc(OC)cc1

28
positions, forces
C 3.13 2.22 -2.65 -0.01 0.00 -0.02
C 2.79 2.03 -1.18 0.01 0.02 0.02
C 1.53 1.20 -0.96 -0.01 0.00 0.01
C 1.20 1.01 0.51 0.01 0.00 -0.01
C -0.05 0.20 0.73 -0.09 0.04 0.01
C -1.31 0.81 0.80 0.02 0.03 0.00
C -2.46 0.07 0.96 -0.02 -0.03 0.00
C -2.39 -1.32 1.06 0.03 0.00 0.00
O -3.58 -1.96 1.22 -0.01 0.00 0.00
C -3.53 -3.37 1.33 -0.01 0.00 0.00
C -1.15 -1.95 1.00 -0.08 0.04 0.00
C 0.00 -1.19 0.83 -3.31 1.73 0.15
H 4.03 2.82 -2.78 -0.01 -0.01 0.00
H 3.29 1.26 -3.14 0.00 0.01 0.01
H 2.31 2.73 -3.17 0.01 -0.01 0.00
H 2.66 3.00 -0.70 0.00 -0.01 0.00
H 3.63 1.55 -0.67 0.00 0.00 0.00
H 1.66 0.21 -1.43 0.00 0.00 0.00
H 0.69 1.67 -1.47 0.00 0.00 0.01
H 2.04 0.52 1.01 0.01 0.00 0.00
H 1.08 1.99 0.98 0.00 -0.01 0.00
H -1.37 1.89 0.73 0.00 0.00 0.00
H -3.43 0.54 1.01 0.00 0.00 0.00
H -3.11 -3.83 0.44 0.00 0.00 0.00
H -4.56 -3.70 1.45 0.01 0.01 0.00
H -2.95 -3.68 2.20 0.00 0.00 0.00
H -1.07 -3.03 1.08 0.01 0.01 0.00
H 0.88 -1.65 0.79 3.45 -1.81 -0.15